## Enthalpies of isomers (computed, isolated molecules, 298.15 K)

### C14H17N (±0.2 kcal/mol)

isomer: relative enthalpy (kcal/mol)
C#CC/C=C\N(C)CCc1ccccc1: 2.9
C#CC/C=C/N(C)CCc1ccccc1: 0.0

### C11H21N3OS2 (±0.7 kcal/mol)

N[C@@H]1CC[C@@H](S)[C@@H]2SC[C@@H](NO)[C@@H]3NCC[C@@]132: 54.6
CN[C@@]12CS[C@H](C(N)=O)C[C@@H]1CSC[C@H]2CN: 13.2
N[C@@H]1CC[C@@H](NC(=O)N[C@H]2CCC[C@H]2S)CS1: 0.0